Calculated isomers (gas phase, 298.15 K):

**C7H5N5O4S (±0.7 kcal/mol)**

isomer	relative enthalpy (kcal/mol)
NS(=O)(=O)c1nc(C(=O)O)c2cncnc2n1	0.0
O=C(Nc1nnco1)c1cc([N+](=O)[O-])[nH]c1S	76.0

**C9H12O4S (±0.6 kcal/mol)**

isomer	relative enthalpy (kcal/mol)
COCOc1cccc(S(C)(=O)=O)c1	0.0
CC(=O)O/C=C/C=C/C=C/S(C)(=O)=O	8.2

**C15H23N3O4S (±0.3 kcal/mol)**

isomer	relative enthalpy (kcal/mol)
O=C(O)[C@H]1CS[C@]2(CCCCn3cncn3)CC[C@H](O)O[C@H]2C1	0.0
O=C(O)[C@H]1CS[C@]2(CCCCn3cncn3)CC[C@@H](O)O[C@H]2C1	0.4
O=C(O)[C@H]1CS[C@]2(CCCCn3cncn3)CC[C@H](O)O[C@@H]2C1	5.2
O=C(O)[C@H]1CS[C@]2(CCCCn3cncn3)CC[C@@H](O)O[C@@H]2C1	6.2

**C6H7BF2O3 (±0.5 kcal/mol)**

isomer	relative enthalpy (kcal/mol)
C=C/C=C(\B(O)O)C(=O)C(F)F	0.0
C=C/C=C(/C(=O)B(O)O)C(F)F	5.1